Calculated geometry (gas phase, Å, at the energy minimum)

**C#Cc1ccc2c(c1OC[C@]1(CN)CC[C@@H](O)C1)C[C@@H](C(=O)O)C2, C19H23NO4**

47
C19H23NO4
C 1.5446 0.1726 4.0743
C 0.9427 0.8877 3.3098
C 0.2169 1.7354 2.4166
C -0.3703 2.9208 2.8784
C -1.0749 3.7533 2.0179
C -1.1863 3.3946 0.6809
C -0.6101 2.2196 0.2064
C 0.0917 1.3861 1.0631
O 0.6918 0.2557 0.5816
C -0.1333 -0.9099 0.6997
C 0.6255 -2.1074 0.1579
C 1.8375 -2.3337 1.0690
N 2.7583 -3.3615 0.5609
C 1.0148 -1.8936 -1.3193
C 0.9567 -3.2744 -2.0008
C 0.2071 -4.2308 -1.0409
O 1.0262 -5.2774 -0.5631
C -0.3157 -3.3209 0.0809
C -0.8726 2.0356 -1.2618
C -1.3084 3.4414 -1.7010
C -2.2967 3.4461 -2.8323
O -2.9642 2.5137 -3.1961
O -2.3938 4.6698 -3.3939
C -1.9078 4.1049 -0.4339
H 2.0778 -0.4477 4.7511
H -0.2579 3.1799 3.9214
H -1.5183 4.6668 2.3889
H -0.4029 -1.0558 1.7512
H -1.0502 -0.7586 0.1208
H 1.4742 -2.6698 2.0419
H 2.3356 -1.3736 1.2207
H 3.4560 -3.5658 1.2642
H 3.2658 -3.0004 -0.2381
H 1.9827 -1.4012 -1.4226
H 0.2819 -1.2229 -1.7726
H 1.9468 -3.6886 -2.1841
H 0.4571 -3.2100 -2.9665
H -0.6204 -4.7259 -1.5454
H 1.7581 -4.8384 -0.0940
H -1.3140 -2.9652 -0.1914
H -0.4014 -3.8676 1.0199
H -0.0014 1.6758 -1.8063
H -1.6848 1.3254 -1.4329
H -0.4390 4.0235 -2.0066
H -3.0743 4.6022 -4.0756
H -1.7697 5.1840 -0.4282
H -2.9814 3.9065 -0.3701

Rotational constants (GHz): 0.331, 0.140, 0.104

**CN[C@]1(C(=O)OC)CC[C@H](C[C@H]2CCCC[C@@H]2S(C)(=O)=O)N1, C15H28N2O4S**

50
C15H28N2O4S
C 2.8134 -0.7062 2.6460
N 2.3044 -0.4755 1.2976
C 1.6717 0.8176 1.0758
C 2.7625 1.9016 1.1706
O 3.3685 2.3216 0.2169
O 2.9719 2.3337 2.4215
C 4.0192 3.3050 2.5455
C 0.4512 1.1433 1.9437
C -0.3161 2.1554 1.0954
C 0.0356 1.8071 -0.3693
C -1.1519 1.2673 -1.1701
C -1.7231 -0.0532 -0.6267
C -3.2397 -0.1587 -0.8158
C -3.6312 -0.3513 -2.2759
C -3.0035 -1.6306 -2.8151
C -1.4842 -1.5759 -2.6873
C -0.9853 -1.2427 -1.2780
S -0.9969 -2.6433 -0.1681
C 0.1619 -3.7727 -0.8853
O -2.2848 -3.2808 -0.1500
O -0.4192 -2.2065 1.0795
N 1.1145 0.8092 -0.2650
H 2.0863 -0.4970 3.4380
H 3.1070 -1.7506 2.7199
H 3.6968 -0.0979 2.8276
H 1.5753 -1.1553 1.1047
H 3.8031 4.1725 1.9279
H 4.9674 2.8746 2.2341
H 4.0443 3.5741 3.5951
H -0.1102 0.2164 2.0652
H 0.7195 1.5222 2.9253
H 0.0199 3.1676 1.3225
H -1.3900 2.1227 1.2764
H 0.3944 2.7087 -0.8753
H -1.9350 2.0310 -1.1549
H -0.8574 1.1565 -2.2170
H -1.5167 -0.0870 0.4443
H -3.7049 0.7403 -0.4062
H -3.6133 -1.0082 -0.2403
H -3.2968 0.5039 -2.8715
H -4.7168 -0.3957 -2.3679
H -3.3890 -2.4835 -2.2553
H -3.2665 -1.7779 -3.8634
H -1.0337 -2.5043 -3.0411
H -1.1039 -0.7912 -3.3468
H 0.0760 -0.9864 -1.2965
H 0.2468 -4.5818 -0.1635
H -0.2174 -4.1521 -1.8286
H 1.1199 -3.2736 -1.0077
H 1.8562 0.9876 -0.9306

Rotational constants (GHz): 0.500, 0.166, 0.142

**CN[C@]1(C(=O)OC)CC[C@@H](C[C@H]2CCCC[C@H]2S(C)(=O)=O)N1, C15H28N2O4S**

50
C15H28N2O4S
C 0.4403 -3.0497 2.3428
N 1.3350 -2.8807 1.2047
C 0.6577 -2.5314 -0.0317
C -0.4372 -3.5243 -0.4323
O -1.5187 -3.2235 -0.8737
O -0.0278 -4.7890 -0.2763
C -0.9815 -5.7781 -0.6834
C 1.7126 -2.4390 -1.1781
C 1.5910 -0.9991 -1.6820
C 1.0099 -0.2651 -0.4731
C 0.3488 1.0594 -0.7983
C -0.3562 1.7046 0.4022
C 0.5642 1.8620 1.6208
C 1.6756 2.8771 1.3771
C 1.0895 4.2401 1.0219
C 0.1319 4.1520 -0.1643
C -0.9425 3.0963 0.1069
S -2.1378 3.1727 -1.2231
C -3.2690 1.8571 -0.8808
O -1.4906 2.8846 -2.4732
O -2.8571 4.4072 -1.0742
N 0.0534 -1.2158 0.1050
H -0.0731 -2.1092 2.5230
H -0.3124 -3.8349 2.1988
H 1.0312 -3.2992 3.2210
H 1.8652 -3.7290 1.0526
H -0.5102 -6.7341 -0.4890
H -1.2098 -5.6678 -1.7402
H -1.8974 -5.6748 -0.1078
H 1.5394 -3.1773 -1.9594
H 2.6965 -2.6237 -0.7480
H 2.5427 -0.5894 -2.0187
H 0.8814 -0.9383 -2.5104
H 1.8093 -0.1235 0.2592
H -0.3710 0.8989 -1.6040
H 1.1006 1.7325 -1.2132
H -1.1704 1.0421 0.7038
H -0.0415 2.2012 2.4669
H 0.9682 0.8893 1.8996
H 2.3242 2.5340 0.5667
H 2.3034 2.9591 2.2652
H 0.5480 4.6308 1.8884
H 1.8828 4.9533 0.7962
H -0.3442 5.1156 -0.3445
H 0.6758 3.8883 -1.0722
H -1.5280 3.4108 0.9767
H -3.6782 1.9845 0.1179
H -2.7712 0.8978 -0.9891
H -4.0559 1.9599 -1.6247
H -0.7970 -1.2141 -0.4518

Rotational constants (GHz): 0.457, 0.137, 0.120

**NC(=O)c1cc(F)ccn1, C6H5FN2O**

15
C6H5FN2O
N -0.6860 1.7780 -1.9972
C 0.3650 1.5120 -1.1985
O 1.4171 2.1245 -1.2067
C 0.1406 0.3593 -0.2540
C 1.1658 0.0200 0.6195
C 0.9278 -1.0402 1.4692
F 1.8703 -1.4161 2.3339
C -0.2746 -1.7225 1.4410
C -1.2250 -1.2919 0.5243
N -1.0357 -0.2713 -0.3135
H -1.5060 1.2027 -1.9312
H -0.6105 2.5163 -2.6703
H 2.0923 0.5723 0.6156
H -0.4589 -2.5518 2.1057
H -2.1821 -1.7913 0.4622

Rotational constants (GHz): 2.763, 0.959, 0.712

**C=Cc1cccnc1C(=O)Oc1ccccn1, C13H10N2O2**

27
C13H10N2O2
C 1.8407 -2.5628 2.7628
C 1.1964 -1.5344 2.2055
C 0.4034 -1.6329 0.9728
C 0.6720 -2.6067 0.0079
C -0.0912 -2.6698 -1.1448
C -1.0993 -1.7300 -1.3292
N -1.3563 -0.7666 -0.4486
C -0.6273 -0.7337 0.6692
C -1.0400 0.3225 1.6512
O -1.1162 0.1384 2.8300
O -1.4587 1.5156 1.1282
C -0.8380 1.9958 0.0066
C -1.6105 2.7343 -0.8847
C -0.9682 3.2603 -1.9890
C 0.3960 3.0250 -2.1586
C 1.0583 2.2819 -1.1979
N 0.4559 1.7770 -0.1114
H 1.7912 -3.5637 2.3559
H 2.4183 -2.4247 3.6643
H 1.2362 -0.5655 2.6824
H 1.4911 -3.2952 0.1592
H 0.0983 -3.4202 -1.8981
H -1.7138 -1.7405 -2.2195
H -2.6660 2.8632 -0.7045
H -1.5213 3.8389 -2.7147
H 0.9311 3.4124 -3.0123
H 2.1177 2.0813 -1.2827

Rotational constants (GHz): 0.816, 0.366, 0.325

**CC(=O)Oc1cocc1C(F)(F)F, C7H5F3O3**

18
C7H5F3O3
C 1.6492 0.5353 2.6677
C 0.3454 0.1769 2.0295
O -0.6917 -0.0411 2.5882
O 0.4871 0.1303 0.6750
C -0.6005 -0.1659 -0.0985
C -1.8903 -0.4715 0.1995
O -2.5739 -0.6837 -0.9654
C -1.7159 -0.5112 -1.9878
C -0.4851 -0.1912 -1.5240
C 0.7268 0.0743 -2.3337
F 0.4656 -0.0528 -3.6393
F 1.7211 -0.7709 -2.0394
F 1.2001 1.3104 -2.1385
H 1.9711 1.5111 2.3104
H 2.4091 -0.1885 2.3823
H 1.5265 0.5510 3.7440
H -2.4414 -0.5696 1.1103
H -2.1033 -0.6429 -2.9801

Rotational constants (GHz): 1.213, 0.606, 0.436